Calculated electron affinities of radicals (gas phase, 298.15 K, ±0.5 kcal/mol)

radical: anion; electron affinity (kcal/mol)
COC(C)([CH]C(=O)O)OC: COC(C)([CH-]C(=O)O)OC; 49.2
COC(C)(CC([O])=O)OC: COC(C)(CC(=O)[O-])OC; 81.5
O=C1OCC[C]1Cc1ccccc1: O=C1OCC[C-]1Cc1ccccc1; 41.6
COc1c([N]N)nnn1C(=O)O: COc1c([N-]N)nnn1C(=O)O; 33.7
COc1c(N[NH])nnn1C(=O)O: COc1c(N[NH-])nnn1C(=O)O; 23.8